Conformers, calculated (gas phase, atoms numbered as in the SMILES, hydrogens last, from a machine-learned potential, ±0.004 eV):

CCCC(=O)c1cccc(N)c1:

conformer,shape,energy above the lowest (eV)
1,C1-C2-C3-C4 180°; C2-C3-C4-O5 0°; C3-C4-C6-C7 -2°; C9-C10-N11-H23 -28°,0.000
2,C1-C2-C3-C4 -73°; C2-C3-C4-O5 -5°; C3-C4-C6-C7 1°; C9-C10-N11-H23 -159°,0.005
3,C1-C2-C3-C4 -180°; C2-C3-C4-O5 -98°; C3-C4-C6-C7 4°; C9-C10-N11-H23 159°,0.029
4,C1-C2-C3-C4 72°; C2-C3-C4-O5 8°; C3-C4-C6-C7 176°; C9-C10-N11-H23 157°,0.030
5,C1-C2-C3-C4 62°; C2-C3-C4-O5 -103°; C3-C4-C6-C7 8°; C9-C10-N11-H23 -159°,0.034

CCCC(=O)c1cccc(OC)c1:

conformer,shape,energy above the lowest (eV)
1,C1-C2-C3-C4 -179°; C2-C3-C4-O5 0°; C3-C4-C6-C7 2°; C9-C10-O11-C12 -180°,0.000
2,C1-C2-C3-C4 71°; C2-C3-C4-O5 9°; C3-C4-C6-C7 -5°; C9-C10-O11-C12 -180°,0.004
3,C1-C2-C3-C4 180°; C2-C3-C4-O5 -96°; C3-C4-C6-C7 2°; C9-C10-O11-C12 179°,0.029
4,C1-C2-C3-C4 180°; C2-C3-C4-O5 1°; C3-C4-C6-C7 179°; C9-C10-O11-C12 -1°,0.036
5,C1-C2-C3-C4 -72°; C2-C3-C4-O5 -9°; C3-C4-C6-C7 -174°; C9-C10-O11-C12 1°,0.040

CCCC(=O)c1cccc(S)c1:

conformer,shape,energy above the lowest (eV)
1,C1-C2-C3-C4 180°; C2-C3-C4-O5 -1°; C3-C4-C6-C7 1°; C9-C10-S11-H23 179°,0.000
2,C1-C2-C3-C4 71°; C2-C3-C4-O5 9°; C3-C4-C6-C7 -3°; C9-C10-S11-H23 180°,0.004
3,C1-C2-C3-C4 179°; C2-C3-C4-O5 -2°; C3-C4-C6-C7 1°; C9-C10-S11-H23 0°,0.014
4,C1-C2-C3-C4 180°; C2-C3-C4-O5 1°; C3-C4-C6-C7 178°; C9-C10-S11-H23 -3°,0.015
5,C1-C2-C3-C4 -73°; C2-C3-C4-O5 -6°; C3-C4-C6-C7 180°; C9-C10-S11-H23 -5°,0.020

CCc1cccc(C(=O)CC(=O)OC)c1:

conformer,shape,energy above the lowest (eV)
1,C1-C2-C3-C4 -108°; C6-C7-C8-O9 -10°; C7-C8-C10-C11 -57°; C8-C10-C11-O12 130°; C10-C11-O13-C14 179°,0.000
2,C1-C2-C3-C4 -89°; C6-C7-C8-O9 -172°; C7-C8-C10-C11 61°; C8-C10-C11-O12 -133°; C10-C11-O13-C14 -179°,0.012
3,C1-C2-C3-C4 -88°; C6-C7-C8-O9 172°; C7-C8-C10-C11 -60°; C8-C10-C11-O12 134°; C10-C11-O13-C14 179°,0.013
4,C1-C2-C3-C4 -86°; C6-C7-C8-O9 179°; C7-C8-C10-C11 179°; C8-C10-C11-O12 -96°; C10-C11-O13-C14 -175°,0.025
5,C1-C2-C3-C4 -90°; C6-C7-C8-O9 -179°; C7-C8-C10-C11 -180°; C8-C10-C11-O12 97°; C10-C11-O13-C14 175°,0.026

CCc1cccc(C(=O)CC(C)(C)C)c1:

conformer,shape,energy above the lowest (eV)
1,C1-C2-C3-C4 -89°; C6-C7-C8-O9 179°; C7-C8-C10-C11 180°; C8-C10-C11-C12 -180°,0.000
2,C1-C2-C3-C4 -90°; C6-C7-C8-O9 0°; C7-C8-C10-C11 -180°; C8-C10-C11-C12 61°,0.006
3,C1-C2-C3-C4 -99°; C6-C7-C8-O9 -2°; C7-C8-C10-C11 180°; C8-C10-C11-C12 180°,0.007
4,C1-C2-C3-C4 -98°; C6-C7-C8-O9 -6°; C7-C8-C10-C11 -96°; C8-C10-C11-C12 -63°,0.009
5,C1-C2-C3-C4 -88°; C6-C7-C8-O9 176°; C7-C8-C10-C11 -98°; C8-C10-C11-C12 177°,0.009

CCc1cccc(C(=O)CC(F)(F)F)c1:

conformer,shape,energy above the lowest (eV)
1,C1-C2-C3-C4 90°; C6-C7-C8-O9 -179°; C7-C8-C10-C11 180°; C8-C10-C11-F12 -180°,0.000
2,C1-C2-C3-C4 -91°; C6-C7-C8-O9 0°; C7-C8-C10-C11 -89°; C8-C10-C11-F12 63°,0.004
3,C1-C2-C3-C4 -90°; C6-C7-C8-O9 179°; C7-C8-C10-C11 89°; C8-C10-C11-F12 -63°,0.005
4,C1-C2-C3-C4 -90°; C6-C7-C8-O9 -179°; C7-C8-C10-C11 -90°; C8-C10-C11-F12 -178°,0.006
5,C1-C2-C3-C4 -90°; C6-C7-C8-O9 0°; C7-C8-C10-C11 180°; C8-C10-C11-F12 -180°,0.007